Conformers, calculated (isolated molecules, atoms numbered as in the SMILES, hydrogens last, ±0.1 kcal/mol):

CC(C)(C)CCc1ncncc1NN

conformer	shape	ΔE (kcal/mol)
1	C1-C2-C5-C6 176°; C2-C5-C6-C7 175°; C5-C6-C7-N8 95°; C11-C12-N13-N14 -22°; C12-N13-N14-H31 -35°	0.00
2	C1-C2-C5-C6 65°; C2-C5-C6-C7 -172°; C5-C6-C7-N8 -101°; C11-C12-N13-N14 -22°; C12-N13-N14-H31 -92°	0.75
3	C1-C2-C5-C6 167°; C2-C5-C6-C7 63°; C5-C6-C7-N8 -111°; C11-C12-N13-N14 -24°; C12-N13-N14-H31 -34°	0.96
4	C1-C2-C5-C6 61°; C2-C5-C6-C7 -178°; C5-C6-C7-N8 -4°; C11-C12-N13-N14 -17°; C12-N13-N14-H31 -92°	1.37
5	C1-C2-C5-C6 -63°; C2-C5-C6-C7 -78°; C5-C6-C7-N8 -57°; C11-C12-N13-N14 22°; C12-N13-N14-H31 -83°	1.69

CC(C)(C)CCn1nnc([N+](=O)[O-])n1

conformer	shape	ΔE (kcal/mol)
1	C1-C2-C5-C6 -69°; C2-C5-C6-N7 68°; C5-C6-N7-N8 -122°; N9-C10-N11-O12 178°	0.00
2	C1-C2-C5-C6 -179°; C2-C5-C6-N7 -178°; C5-C6-N7-N8 -102°; N9-C10-N11-O12 4°	0.14

CC(C)(C)CN(C(=O)n1nnc(C(F)F)n1)c1cnccn1

conformer	shape	ΔE (kcal/mol)
1	C1-C2-C5-N6 59°; C2-C5-N6-C7 -101°; C5-N6-C7-O8 13°; N6-C7-N9-N10 -132°; N11-C12-C13-F14 -122°	0.00
2	C1-C2-C5-N6 -171°; C2-C5-N6-C7 98°; C5-N6-C7-O8 -7°; N6-C7-N9-N10 -39°; N11-C12-C13-F14 -56°	0.18
3	C1-C2-C5-N6 59°; C2-C5-N6-C7 -86°; C5-N6-C7-O8 -13°; N6-C7-N9-N10 -29°; N11-C12-C13-F14 -56°	1.06
4	C1-C2-C5-N6 -61°; C2-C5-N6-C7 -84°; C5-N6-C7-O8 -16°; N6-C7-N9-N10 -36°; N11-C12-C13-F14 -55°	1.65
5	C1-C2-C5-N6 59°; C2-C5-N6-C7 -87°; C5-N6-C7-O8 -11°; N6-C7-N9-N10 151°; N11-C12-C13-F14 -62°	1.69

CC(C)(C)CN(CO[C@H]1CC[C@H](NO)C1)C1CC1

conformer	shape	ΔE (kcal/mol)
1	C1-C2-C5-N6 179°; C2-C5-N6-C7 -101°; C5-N6-C7-O8 -66°; N6-C7-O8-C9 170°; C7-O8-C9-C10 166°	0.00
2	C1-C2-C5-N6 59°; C2-C5-N6-C7 -101°; C5-N6-C7-O8 -66°; N6-C7-O8-C9 177°; C7-O8-C9-C10 174°	0.52
3	C1-C2-C5-N6 61°; C2-C5-N6-C7 -101°; C5-N6-C7-O8 165°; N6-C7-O8-C9 -69°; C7-O8-C9-C10 165°	0.82
4	C1-C2-C5-N6 -62°; C2-C5-N6-C7 89°; C5-N6-C7-O8 -124°; N6-C7-O8-C9 -175°; C7-O8-C9-C10 168°	2.21
5	C1-C2-C5-N6 -62°; C2-C5-N6-C7 -95°; C5-N6-C7-O8 -46°; N6-C7-O8-C9 -60°; C7-O8-C9-C10 177°	2.27

CC(C)(C)CN[C@@H]1CC[C@H](S)CC1

conformer	shape	ΔE (kcal/mol)
1	C1-C2-C5-N6 58°; C2-C5-N6-C7 175°; C5-N6-C7-C8 -79°; C9-C10-S11-H32 180°; N6 on C7 axial; S11 on C10 equatorial	0.00
2	C1-C2-C5-N6 60°; C2-C5-N6-C7 -178°; C5-N6-C7-C8 -73°; C9-C10-S11-H32 -62°; N6 on C7 equatorial; S11 on C10 axial	0.55
3	C1-C2-C5-N6 -63°; C2-C5-N6-C7 168°; C5-N6-C7-C8 -175°; C9-C10-S11-H32 61°; N6 on C7 equatorial; S11 on C10 axial	0.74
4	C1-C2-C5-N6 -177°; C2-C5-N6-C7 110°; C5-N6-C7-C8 -165°; C9-C10-S11-H32 174°; N6 on C7 equatorial; S11 on C10 axial	1.63
5	C1-C2-C5-N6 -178°; C2-C5-N6-C7 108°; C5-N6-C7-C8 -164°; C9-C10-S11-H32 -62°; N6 on C7 equatorial; S11 on C10 axial	1.76

CC(C)(C)CN[C@H]1O[C@H]2[C@H](C[C@H]2[N+](=O)[O-])[C@H]1NO

conformer	shape	ΔE (kcal/mol)
1	C1-C2-C5-N6 -62°; C2-C5-N6-C7 174°; C5-N6-C7-O8 70°; C11-C12-N13-O14 -170°; C10-C16-N17-O18 63°; hydrogen bond N6-H···O18 2.24 Å	0.00
2	C1-C2-C5-N6 -179°; C2-C5-N6-C7 113°; C5-N6-C7-O8 74°; C11-C12-N13-O14 13°; C10-C16-N17-O18 64°; hydrogen bond N6-H···O18 2.27 Å	0.97
3	C1-C2-C5-N6 59°; C2-C5-N6-C7 165°; C5-N6-C7-O8 60°; C11-C12-N13-O14 11°; C10-C16-N17-O18 -62°	1.03
4	C1-C2-C5-N6 62°; C2-C5-N6-C7 106°; C5-N6-C7-O8 75°; C11-C12-N13-O14 16°; C10-C16-N17-O18 -161°; hydrogen bond O18-H···N6 2.07 Å	1.58